Calculated acidities (gas phase, 298.15 K, ±0.03 eV)

CS(=O)(=O)c1ccc(-c2ccccc2)[nH]1

ion formed                            atom  deprotonation enthalpy (eV)
CS(=O)(=O)c1ccc(-c2ccccc2)[n-]1       N     14.386
[CH2-]S(=O)(=O)c1ccc(-c2ccccc2)[nH]1  C     15.635

CNc1[nH]c(NC(NC)[Si](C)(C)C)cc1C#CCCO

ion formed                                atom  deprotonation enthalpy (eV)
CNc1[n-]c(NC(NC)[Si](C)(C)C)cc1C#CCCO     N     14.818
C[N-]c1[nH]c(NC(NC)[Si](C)(C)C)cc1C#CCCO  N     15.318
CNc1[nH]c([N-]C(NC)[Si](C)(C)C)cc1C#CCCO  N     15.623
CNc1[nH]c(NC(NC)[Si](C)(C)C)cc1C#CCC[O-]  O     16.156